## Computed conformers (gas phase, atoms numbered as in the SMILES, hydrogens last, from a machine-learned potential, ±0.4 kJ/mol)

### NC[C@@H]1CC[C@@H](OC(=O)c2cccnc2)[C@H]2CCOC[C@]12S

conformer  shape                                                                                                                                                                                                                                                    ΔE (kJ/mol)
1          H23-N1-C2-C3 -54°; N1-C2-C3-C4 -55°; C5-C6-O7-C8 -135°; C6-O7-C8-O9 3°; O7-C8-C10-C11 12°; C2 on C3 axial; O7 on C6 axial; C17 on C16 equatorial; C20 on C21 equatorial; S22 on C21 axial; C6 on C16 equatorial; S22 on C21 axial; C3 on C21 equatorial  0.0
2          H23-N1-C2-C3 164°; N1-C2-C3-C4 61°; C5-C6-O7-C8 -137°; C6-O7-C8-O9 3°; O7-C8-C10-C11 7°                                                                                                                                                                  13.7
3          H23-N1-C2-C3 163°; N1-C2-C3-C4 61°; C5-C6-O7-C8 -139°; C6-O7-C8-O9 1°; O7-C8-C10-C11 -177°                                                                                                                                                               14.0
4          H23-N1-C2-C3 -170°; N1-C2-C3-C4 -59°; C5-C6-O7-C8 -139°; C6-O7-C8-O9 2°; O7-C8-C10-C11 3°                                                                                                                                                                16.7
5          H23-N1-C2-C3 -79°; N1-C2-C3-C4 60°; C5-C6-O7-C8 -78°; C6-O7-C8-O9 -2°; O7-C8-C10-C11 175°                                                                                                                                                                22.8

### NC[C@@H]1CC[C@H](OC(=O)c2cccnc2)[C@@H]2CCOC[C@@]12S

conformer  shape                                                                                       ΔE (kJ/mol)
1          H23-N1-C2-C3 -70°; N1-C2-C3-C4 -66°; C5-C6-O7-C8 86°; C6-O7-C8-O9 2°; O7-C8-C10-C11 9°      0.0
2          H23-N1-C2-C3 -54°; N1-C2-C3-C4 -67°; C5-C6-O7-C8 136°; C6-O7-C8-O9 1°; O7-C8-C10-C11 -174°  2.0
3          H23-N1-C2-C3 -69°; N1-C2-C3-C4 178°; C5-C6-O7-C8 136°; C6-O7-C8-O9 1°; O7-C8-C10-C11 -174°  5.6
4          H23-N1-C2-C3 -57°; N1-C2-C3-C4 61°; C5-C6-O7-C8 83°; C6-O7-C8-O9 1°; O7-C8-C10-C11 -177°    6.3
5          H23-N1-C2-C3 -175°; N1-C2-C3-C4 60°; C5-C6-O7-C8 134°; C6-O7-C8-O9 -1°; O7-C8-C10-C11 175°  7.7

### NC[C@@H]1CC[C@@H](OC[C@H]2[C@H](N)[C@H]2/C=C\C=O)c2nncnc2C1

conformer  shape                                                                                                                            ΔE (kJ/mol)
1          H24-N1-C2-C3 -167°; N1-C2-C3-C4 -174°; C5-C6-O7-C8 -146°; C6-O7-C8-C9 -166°; O7-C8-C9-C10 -16°; hydrogen bond N1-H···O16 2.14 Å  0.0
2          H24-N1-C2-C3 -82°; N1-C2-C3-C4 -179°; C5-C6-O7-C8 -143°; C6-O7-C8-C9 -77°; O7-C8-C9-C10 108°; hydrogen bond N11-H···N19 2.29 Å   4.0
3          H24-N1-C2-C3 -68°; N1-C2-C3-C4 -176°; C5-C6-O7-C8 -91°; C6-O7-C8-C9 -177°; O7-C8-C9-C10 -156°                                    11.7
4          H24-N1-C2-C3 -172°; N1-C2-C3-C4 -174°; C5-C6-O7-C8 -165°; C6-O7-C8-C9 -164°; O7-C8-C9-C10 74°                                    11.7
5          H24-N1-C2-C3 -73°; N1-C2-C3-C4 -62°; C5-C6-O7-C8 -163°; C6-O7-C8-C9 -167°; O7-C8-C9-C10 -146°                                    19.4